Acidities (computed, isolated molecules, 298.15 K, ±2 kJ/mol)

O=[N+]([O-])CNS(=O)(=O)CCc1ccccc1

{"ion_formed": "O=[N+]([O-])C[N-]S(=O)(=O)CCc1ccccc1", "atom": "N", "deprotonation_enthalpy_kj_per_mol": 1371.0}
{"ion_formed": "O=[N+]([O-])[CH-]NS(=O)(=O)CCc1ccccc1", "atom": "C", "deprotonation_enthalpy_kj_per_mol": 1409.4}
{"ion_formed": "O=[N+]([O-])CNS(=O)(=O)[CH-]Cc1ccccc1", "atom": "C", "deprotonation_enthalpy_kj_per_mol": 1480.4}

CS(=O)(=O)CC=CC=O

{"ion_formed": "CS(=O)(=O)[CH-]C=CC=O", "atom": "C", "deprotonation_enthalpy_kj_per_mol": 1384.3}
{"ion_formed": "[CH2-]S(=O)(=O)CC=CC=O", "atom": "C", "deprotonation_enthalpy_kj_per_mol": 1490.5}

C1CC2COCNC2N1

{"ion_formed": "C1CC2COC[N-]C2N1", "atom": "N", "deprotonation_enthalpy_kj_per_mol": 1583.5}
{"ion_formed": "C1CC2COCNC2[N-]1", "atom": "N", "deprotonation_enthalpy_kj_per_mol": 1604.8}

COC(=O)c1ccc2ccc(O)cc2n1

{"ion_formed": "COC(=O)c1ccc2ccc([O-])cc2n1", "atom": "O", "deprotonation_enthalpy_kj_per_mol": 1408.3}

Nc1ccc(N)[nH]1

{"ion_formed": "Nc1ccc(N)[n-]1", "atom": "N", "deprotonation_enthalpy_kj_per_mol": 1490.9}
{"ion_formed": "[NH-]c1ccc(N)[nH]1", "atom": "N", "deprotonation_enthalpy_kj_per_mol": 1557.8}

CS(=O)(=O)c1cscc1N

{"ion_formed": "CS(=O)(=O)c1cscc1[NH-]", "atom": "N", "deprotonation_enthalpy_kj_per_mol": 1492.7}
{"ion_formed": "[CH2-]S(=O)(=O)c1cscc1N", "atom": "C", "deprotonation_enthalpy_kj_per_mol": 1513.2}

CC(=O)Nc1ccc2ccc(C(C)=O)cc2n1

{"ion_formed": "CC(=O)[N-]c1ccc2ccc(C(C)=O)cc2n1", "atom": "N", "deprotonation_enthalpy_kj_per_mol": 1434.5}
{"ion_formed": "[CH2-]C(=O)Nc1ccc2ccc(C(C)=O)cc2n1", "atom": "C", "deprotonation_enthalpy_kj_per_mol": 1493.1}
{"ion_formed": "[CH2-]C(=O)c1ccc2ccc(NC(C)=O)nc2c1", "atom": "C", "deprotonation_enthalpy_kj_per_mol": 1498.7}